Bond dissociation enthalpy by substituent, computed (gas phase, 298.15 K, from a machine-learned potential, ±1.7 kJ/mol)

substituent: molecule | product | bond dissociation enthalpy (kJ/mol)
H: ethanolamine, NCCO | [NH]CCO + [H] | 419.7
benzyl: NC(CO)Cc1ccccc1 | [NH]C(CO)Cc1ccccc1 + [H] | 422.2
aminomethyl: NCC(N)CO | [NH]C(CN)CO + [H] | 423.7
ethyl: CCC(N)CO | CCC([NH])CO + [H] | 424.0
2-hydroxyethyl: NC(CO)CCO | [NH]C(CO)CCO + [H] | 427.9
hydroxy: NC(O)CO | [NH]C(O)CO + [H] | 428.1
propargyl: C#CCC(N)CO | C#CCC([NH])CO + [H] | 429.9
trifluoromethyl: NC(CO)C(F)(F)F | [NH]C(CO)C(F)(F)F + [H] | 433.6
bromo: NC(Br)CO | [NH]C(Br)CO + [H] | 434.4
chloro: NC(Cl)CO | [NH]C(Cl)CO + [H] | 437.7
trifluoromethoxy: NC(CO)OC(F)(F)F | [NH]C(CO)OC(F)(F)F + [H] | 440.2

substituent: molecule, product, bond dissociation enthalpy (kJ/mol)
formyl: O=CCNCS, O=C[CH]NCS + [H], 315.2
acetyl: CC(=O)CNCS, CC(=O)[CH]NCS + [H], 326.5
vinyl: C=CCNCS, C=C[CH]NCS + [H], 328.6
methoxycarbonyl: COC(=O)CNCS, COC(=O)[CH]NCS + [H], 337.2
carboxy: O=C(O)CNCS, O=C(O)[CH]NCS + [H], 338.1
phenyl: SCNCc1ccccc1, SCN[CH]c1ccccc1 + [H], 342.0
cyano: N#CCNCS, N#C[CH]NCS + [H], 344.4
ethynyl: C#CCNCS, C#C[CH]NCS + [H], 345.9
nitro: O=[N+]([O-])CNCS, O=[N+]([O-])[CH]NCS + [H], 355.8
carbamoyl: NC(=O)CNCS, NC(=O)[CH]NCS + [H], 364.2
mercapto: SCNCS, S[CH]NCS + [H], 374.0
methylsulfonyl: CS(=O)(=O)CNCS, CS(=O)(=O)[CH]NCS + [H], 378.5
amino: NCNCS, N[CH]NCS + [H], 381.9
methylthio: CSCNCS, CS[CH]NCS + [H], 382.2
cyclopropyl: SCNCC1CC1, SCN[CH]C1CC1 + [H], 383.7
methyl: CCNCS, C[CH]NCS + [H], 384.1
dimethylamino: CN(C)CNCS, CN(C)[CH]NCS + [H], 384.2
benzyl: SCNCCc1ccccc1, SCN[CH]Cc1ccccc1 + [H], 384.4
trifluoromethyl: FC(F)(F)CNCS, FC(F)(F)[CH]NCS + [H], 384.9
ethyl: CCCNCS, CC[CH]NCS + [H], 384.9
isopropyl: CC(C)CNCS, CC(C)[CH]NCS + [H], 386.1
aminomethyl: NCCNCS, NC[CH]NCS + [H], 387.6
H: CNCS, [CH2]NCS + [H], 388.4
hydroxymethyl: OCCNCS, OC[CH]NCS + [H], 391.4
tert-butyl: CC(C)(C)CNCS, CC(C)(C)[CH]NCS + [H], 393.0
acetamido: CC(=O)NCNCS, CC(=O)N[CH]NCS + [H], 397.9
hydroxy: OCNCS, O[CH]NCS + [H], 398.3
methoxy: COCNCS, CO[CH]NCS + [H], 399.9
chloro: SCNCCl, SCN[CH]Cl + [H], 404.6
acetoxy: CC(=O)OCNCS, CC(=O)O[CH]NCS + [H], 404.7
bromo: SCNCBr, SCN[CH]Br + [H], 405.3
fluoro: FCNCS, F[CH]NCS + [H], 417.6